Computed geometry (isolated molecules, Å, at the energy minimum):

OB(O)[SiH2]COc1ccccc1, C7H11BO3Si:

Rotational constants (GHz): 2.004, 0.362, 0.320

23
OB(O)[SiH2]COc1ccccc1
O 0.3370 -1.8706 2.3652
B -0.2809 -2.9417 1.8128
O -0.1947 -4.1070 2.5135
Si -1.2523 -2.7176 0.0365
C -0.5059 -1.2071 -0.8353
O -0.3745 -0.1864 0.1635
C 0.1014 1.0368 -0.2325
C 0.1468 2.0151 0.7600
C 0.6190 3.2809 0.4552
C 1.0466 3.5833 -0.8365
C 0.9966 2.6030 -1.8153
C 0.5253 1.3227 -1.5243
H 0.2378 -1.0852 1.8148
H -0.6291 -4.8438 2.0870
H -1.1025 -3.8756 -0.8757
H -2.7008 -2.4811 0.2242
H -1.1407 -0.8501 -1.6499
H 0.4758 -1.4467 -1.2550
H -0.1934 1.7673 1.7556
H 0.6519 4.0353 1.2282
H 1.4127 4.5715 -1.0724
H 1.3265 2.8239 -2.8205
H 0.4972 0.5731 -2.2990

OB(O)[SiH2]Cc1ccc(F)cc1, C7H10BFO2Si:

Rotational constants (GHz): 1.327, 0.443, 0.388

22
OB(O)[SiH2]Cc1ccc(F)cc1
O 1.9169 -1.3878 2.5342
B 2.0925 -1.0416 1.2246
O 2.3080 -2.0506 0.3360
Si 2.0676 0.8564 0.5094
C 1.0744 0.9381 -1.0903
C -0.3531 0.5342 -0.8501
C -0.7359 -0.8079 -0.9051
C -2.0457 -1.1949 -0.6429
C -2.9712 -0.2207 -0.3201
F -4.2407 -0.5863 -0.0655
C -2.6338 1.1179 -0.2519
C -1.3190 1.4849 -0.5158
H 1.7434 -0.6427 3.1092
H 2.3110 -2.9108 0.7674
H 1.4450 1.7636 1.5055
H 3.4500 1.3377 0.2756
H 1.5445 0.2717 -1.8155
H 1.1246 1.9493 -1.4962
H 0.0007 -1.5599 -1.1556
H -2.3509 -2.2297 -0.6898
H -3.3869 1.8493 0.0012
H -1.0414 2.5298 -0.4645

OCCC[SiH2]B(O)O, C3H11BO3Si:

Rotational constants (GHz): 2.324, 1.067, 0.783

19
OCCC[SiH2]B(O)O
O 0.3488 0.4080 2.0157
C 0.5823 1.6630 1.3688
C 0.5277 1.4113 -0.1200
C -0.8601 0.9349 -0.5923
Si -0.7692 -0.6196 -1.6462
B -0.0203 -2.1676 -0.5617
O 0.0423 -3.3816 -1.1820
O 0.4152 -2.0905 0.7221
H 0.3327 0.5320 2.9651
H -0.1879 2.3800 1.6631
H 1.5596 2.0534 1.6599
H 0.8117 2.3274 -0.6375
H 1.3078 0.6796 -0.3531
H -1.4843 0.7029 0.2744
H -1.3722 1.7299 -1.1348
H 0.1065 -0.3438 -2.8115
H -2.1139 -0.9483 -2.1737
H 0.4070 -4.0519 -0.5962
H 0.3663 -1.2191 1.1401

OC[SiH2]C(F)F, C2H6F2OSi:

Rotational constants (GHz): 4.634, 1.635, 1.449

12
OC[SiH2]C(F)F
O -0.5063 0.9386 1.6019
C -1.0524 -0.1749 0.8879
Si 0.3616 -0.8948 -0.1120
C 1.0022 0.5084 -1.2337
F -0.0161 0.9325 -2.0522
F 2.0065 0.0556 -2.0488
H -1.2072 1.3547 2.1059
H -1.8502 0.1405 0.2089
H -1.4717 -0.9217 1.5683
H -0.1092 -1.9921 -0.9751
H 1.4650 -1.3339 0.7583
H 1.3778 1.3872 -0.7094

OC[SiH2]CCl, C2H7ClOSi:

Rotational constants (GHz): 4.541, 1.753, 1.494

12
OC[SiH2]CCl
O 0.8170 0.9789 1.4418
C 0.4993 -0.3958 1.2020
Si 0.4044 -0.6059 -0.6597
C -0.8875 0.5818 -1.3219
Cl -2.4881 0.1490 -0.6355
H 0.7950 1.1376 2.3863
H 1.2573 -1.0606 1.6271
H -0.4643 -0.6638 1.6450
H 1.7061 -0.2824 -1.2786
H 0.0184 -1.9918 -0.9876
H -0.6747 1.6028 -1.0150
H -0.9830 0.5503 -2.4040

OC[SiH2]F, CH5FOSi:

Rotational constants (GHz): 18.491, 2.999, 2.705

9
OC[SiH2]F
O 0.5803 -0.9128 -1.2294
C 0.5808 -0.4497 0.1239
Si -0.8250 0.7782 0.2323
F -0.8888 1.3090 1.7341
H 1.2907 -1.5454 -1.3393
H 1.5281 0.0323 0.3835
H 0.4244 -1.2707 0.8301
H -2.1064 0.1319 -0.0834
H -0.5841 1.9272 -0.6518